**Reaction energies, calculated (gas phase, 298.15 K, ±2 kJ/mol)**

| reaction | type | heat of reaction (kJ/mol) | ΔG (kJ/mol) |
| --- | --- | --- | --- |
| O=CCC=CCCl + Cl = O=CCCC(Cl)CCl | addition of hydrogen chloride to the C=C bond | -68.3 | -21.8 |
| O=CCC=CCl + CN = CN=CCC=CCl + O | imine formation with methylamine | -19.5 | -13.9 |
| O=CCC=CF + C = C=CF + CCC=O | exchange of groups with methane | 14.0 | 7.0 |